# Calculated enthalpies of isomers (isolated molecules, 298.15 K)

## C10H7F2N3O3 (±1.2 kJ/mol)

| isomer | relative enthalpy (kJ/mol) |
| --- | --- |
| O=C(O)c1onnc1/C=C(\c1ccc[nH]1)C(F)F | 0.0 |
| O=C(O)c1onnc1/C=C(/c1ccc[nH]1)C(F)F | 0.2 |

## C8H8N2O4S (±3 kJ/mol)

| isomer | relative enthalpy (kJ/mol) |
| --- | --- |
| CSN(C(=O)O)c1ccc([N+](=O)[O-])cc1 | 125.3 |
| O=C(O)[C@@H](NS)c1ccc([N+](=O)[O-])cc1 | 149.8 |
| COC(=O)[C@@H]1C[C@H]1C(=O)Oc1csnn1 | 34.1 |
| CC(=O)c1nc(C=O)cc(S(C)(=O)=O)n1 | 0.0 |
| COC(=O)c1cc(SC)cc([N+](=O)[O-])n1 | 161.2 |

## C6H8N2O2S (±2 kJ/mol)

| isomer | relative enthalpy (kJ/mol) |
| --- | --- |
| CS(=O)(=O)/N=C/C=C/CC#N | 188.7 |
| N[C@@H](C[N+](=O)[O-])c1cccs1 | 322.1 |
| CS/C=N/OC(=O)CCC#N | 213.8 |
| N[C@@H](Cc1cccs1)[N+](=O)[O-] | 297.4 |
| N#CCCC(=O)SCC(N)=O | 0.0 |

## C9H18N2 (±0.9 kJ/mol)

| isomer | relative enthalpy (kJ/mol) |
| --- | --- |
| CN[C@@H]1CC[C@H]2CCN[C@@H]2C1 | 1.7 |
| CN[C@@H]1CC[C@@H]2CCN[C@H]2C1 | 4.1 |
| CN[C@@H]1CC[C@@H]2CCN[C@@H]2C1 | 2.3 |
| CN[C@@H]1CC[C@H]2CCN[C@H]2C1 | 0.0 |